A molecule relaxed and distorted, computed positions (Å). Atoms in the order of the SMILES, hydrogens last

CC(C)C/C(C#N)=N/O:

0.320 eV higher:
atom x y z
C1 2.299 0.680 -0.316
C2 0.813 0.609 0.027
C3 0.654 0.386 1.509
C4 0.158 -0.484 -0.756
C5 -1.346 -0.588 -0.573
C6 -2.149 0.582 -0.929
N7 -2.710 1.546 -1.229
N8 -1.875 -1.614 -0.096
O9 -3.215 -1.494 0.070
H10 2.770 1.494 0.190
H11 2.443 0.900 -1.410
H12 2.780 -0.240 -0.096
H13 0.311 1.565 -0.195
H14 -0.429 0.326 1.843
H15 1.068 -0.555 1.814
H16 1.086 1.131 2.085
H17 0.523 -1.500 -0.526
H18 0.331 -0.313 -1.862
H19 -3.514 -2.390 0.355

Relaxed:
atom x y z
C1 2.281 0.687 -0.333
C2 0.806 0.606 0.037
C3 0.631 0.361 1.530
C4 0.132 -0.496 -0.787
C5 -1.346 -0.565 -0.575
C6 -2.138 0.596 -0.901
N7 -2.708 1.565 -1.179
N8 -1.873 -1.633 -0.099
O9 -3.246 -1.516 0.040
H10 2.777 1.480 0.224
H11 2.412 0.888 -1.396
H12 2.785 -0.252 -0.101
H13 0.332 1.557 -0.220
H14 -0.420 0.321 1.815
H15 1.091 -0.587 1.815
H16 1.106 1.152 2.107
H17 0.547 -1.470 -0.525
H18 0.324 -0.322 -1.849
H19 -3.496 -2.371 0.398